**Proton affinities (computed, isolated molecules, 298.15 K, ±2 kJ/mol)**

CN(Cc1ccco1)C(=O)CC(F)F:

ion formed: atom; proton affinity (kJ/mol)
CN(Cc1ccco1)C(=[OH+])CC(F)F: O; 904.1

COC(NC(=O)c1ccccc1)C(C)(CS(C)(=O)=O)c1nnns1:

COC(NC(=[OH+])c1ccccc1)C(C)(CS(C)(=O)=O)c1nnns1: O; 934.5
COC(NC(=O)c1ccccc1)C(C)(CS(C)(=O)=O)c1[nH+]nns1: N; 921.9
COC(NC(=O)c1ccccc1)C(C)(CS(C)(=O)=O)c1n[nH+]ns1: N; 910.2
COC(NC(=O)c1ccccc1)C(C)(CS(C)(=O)=O)c1nn[nH+]s1: N; 868.6

C=C(C)C(CCOC)N=O:

C=C(C)C(CC[OH+]C)N=O: O; 847.1

CN(C)c1ccnc(C2CC2)c1:

CN(C)c1cc[nH+]c(C2CC2)c1: N; 1015.2
C[NH+](C)c1ccnc(C2CC2)c1: N; 907.7

N#CC=CC=CS:

[NH+]#CC=CC=CS: N; 832.3
N#CC=CC=C[SH2+]: S; 742.4

CSC1(NO)CC(C(=O)CSc2cnnc3ccccc23)CS1:

CSC1(NO)CC(C(=O)CSc2c[nH+]nc3ccccc23)CS1: N; 987.4
CSC1(NO)CC(C(=O)CSc2cn[nH+]c3ccccc23)CS1: N; 958.2
CSC1([NH2+]O)CC(C(=O)CSc2cnnc3ccccc23)CS1: N; 935.1
CSC1(NO)CC(C(=O)CSc2cnnc3ccccc23)C[SH+]1: S; 890.6
C[SH+]C1(NO)CC(C(=O)CSc2cnnc3ccccc23)CS1: S; 881.9
CSC1(NO)CC(C(=O)C[SH+]c2cnnc3ccccc23)CS1: S; 847.7

O=Cc1cccc(NCO)c1:

O=Cc1cccc([NH2+]CO)c1: N; 881.2
OCNc1cccc(C=[OH+])c1: O; 860.5

CN(C)C1CCCC([N+](=O)[O-])N1:

C[NH+](C)C1CCCC([N+](=O)[O-])N1: N; 944.0
CN(C)C1CCCC([N+](=O)[O-])[NH2+]1: N; 903.3